Computed torsional energies (gas phase, the rest relaxed at each angle, atoms numbered as in the SMILES, hydrogens last, ±0.4 kJ/mol)

**C/C=C/C=C/N**

| C2-C3-C4-C5 angle (degrees) | relative energy (kJ/mol) |
| --- | --- |
| 0 | 15 |
| 30 | 12 |
| 60 | 16 |
| 90 | 26 |
| 120 | 23 |
| 150 | 7 |
| 180 | 0 |
| 210 | 7 |
| 240 | 23 |
| 270 | 26 |
| 300 | 16 |
| 330 | 12 |

**C=C(C)c1ccc(CC)o1**

| C1-C2-C4-C5 angle (degrees) | relative energy (kJ/mol) |
| --- | --- |
| 0 | 7 |
| 30 | 8 |
| 60 | 15 |
| 90 | 24 |
| 120 | 19 |
| 150 | 5 |
| 180 | 0 |
| 210 | 5 |
| 240 | 19 |
| 270 | 24 |
| 300 | 15 |
| 330 | 8 |

**CS(=O)(=O)CN=C=S**

| S2-C5-N6-C7 angle (degrees) | relative energy (kJ/mol) |
| --- | --- |
| 0 | 1 |
| 30 | 0 |
| 60 | 0 |
| 90 | 1 |
| 120 | 4 |
| 150 | 6 |
| 180 | 7 |
| 210 | 6 |
| 240 | 4 |
| 270 | 1 |
| 300 | 0 |
| 330 | 0 |

**C[Si](C)(C)c1cccc(Br)c1**

| C1-Si2-C5-C6 angle (degrees) | relative energy (kJ/mol) |
| --- | --- |
| 0 | 0 |
| 30 | 1 |
| 60 | 0 |
| 90 | 1 |
| 120 | 0 |
| 150 | 1 |
| 180 | 0 |
| 210 | 1 |
| 240 | 0 |
| 270 | 1 |
| 300 | 0 |
| 330 | 1 |